## Conformers, calculated (gas phase, atoms numbered as in the SMILES, hydrogens last, ±0.1 kcal/mol)

### CC(=O)O[C@H]1C=CCC[C@@H]1CC(=O)O

conformer: shape, relative energy (kcal/mol)
- 1: C1-C2-O4-C5 172°; C2-O4-C5-C6 86°; C9-C10-C11-C12 173°; C10-C11-C12-O13 117°; C11-C12-O14-H28 179°, 0.00
- 2: C1-C2-O4-C5 -179°; C2-O4-C5-C6 132°; C9-C10-C11-C12 70°; C10-C11-C12-O13 15°; C11-C12-O14-H28 -178°, 0.20
- 3: C1-C2-O4-C5 -179°; C2-O4-C5-C6 154°; C9-C10-C11-C12 53°; C10-C11-C12-O13 -108°; C11-C12-O14-H28 -179°, 0.74
- 4: C1-C2-O4-C5 -179°; C2-O4-C5-C6 133°; C9-C10-C11-C12 61°; C10-C11-C12-O13 -116°; C11-C12-O14-H28 -180°, 0.96
- 5: C1-C2-O4-C5 180°; C2-O4-C5-C6 156°; C9-C10-C11-C12 171°; C10-C11-C12-O13 104°; C11-C12-O14-H28 174°, 1.21

### CONC(=O)NCC#N

- 1: C1-O2-N3-C4 -123°; O2-N3-C4-O5 -162°; N3-C4-N6-C7 -174°; C4-N6-C7-C8 86°, 0.00
- 2: C1-O2-N3-C4 -124°; O2-N3-C4-O5 -163°; N3-C4-N6-C7 177°; C4-N6-C7-C8 -125°, 0.10
- 3: C1-O2-N3-C4 -94°; O2-N3-C4-O5 20°; N3-C4-N6-C7 -164°; C4-N6-C7-C8 80°, 3.96
- 4: C1-O2-N3-C4 -95°; O2-N3-C4-O5 19°; N3-C4-N6-C7 -167°; C4-N6-C7-C8 -174°, 4.48
- 5: C1-O2-N3-C4 95°; O2-N3-C4-O5 -20°; N3-C4-N6-C7 167°; C4-N6-C7-C8 155°, 4.50

### OC[C@H]1CCC=C1c1ccncc1

- 1: H14-O1-C2-C3 -58°; O1-C2-C3-C4 -54°; C6-C7-C8-C9 -160°, 0.00
- 2: H14-O1-C2-C3 -179°; O1-C2-C3-C4 70°; C6-C7-C8-C9 11°, 0.78
- 3: H14-O1-C2-C3 -62°; O1-C2-C3-C4 65°; C6-C7-C8-C9 -145°, 1.45
- 4: H14-O1-C2-C3 70°; O1-C2-C3-C4 168°; C6-C7-C8-C9 41°, 1.49
- 5: H14-O1-C2-C3 -175°; O1-C2-C3-C4 -61°; C6-C7-C8-C9 38°, 1.60

### C=Cc1c([C@H](C)c2cnon2)c([N+](=O)[O-])c(N)c2nn[nH]c12

- 1: C1-C2-C3-C4 -144°; C3-C4-C5-C6 70°; C4-C5-C7-C8 -47°; C4-C12-N13-O14 -143°; C12-C16-N17-H31 -22°; hydrogen bond N17-H···O14 2.03 Å, 0.00
- 2: C1-C2-C3-C4 141°; C3-C4-C5-C6 -143°; C4-C5-C7-C8 62°; C4-C12-N13-O14 -139°; C12-C16-N17-H31 -177°; hydrogen bond N17-H···O14 2.06 Å, 1.24
- 3: C1-C2-C3-C4 138°; C3-C4-C5-C6 -87°; C4-C5-C7-C8 135°; C4-C12-N13-O14 -37°; C12-C16-N17-H31 23°; hydrogen bond N17-H···O15 2.00 Å, 1.32
- 4: C1-C2-C3-C4 97°; C3-C4-C5-C6 44°; C4-C5-C7-C8 -167°; C4-C12-N13-O14 145°; C12-C16-N17-H31 179°; hydrogen bond N17-H···O14 2.01 Å, 4.18